Conformers of C(#C[C@H]1CCCC[C@@H]2c3ccccc3C[C@H]2C1)c1ncon1, computed (gas phase, atoms numbered as in the SMILES, hydrogens last, ±0.4 kJ/mol)

conformer: shape; ΔE (kJ/mol)
- 1: differs in other angles; 0.0
- 2: differs in other angles; 7.5
- 3: differs in other angles; 7.9
- 4: differs in other angles; 8.1
- 5: differs in other angles; 8.5